Reaction enthalpies from bond strengths, computed (gas phase, 298.15 K, bond dissociation enthalpies in kJ/mol, from a machine-learned potential, ±2 kJ/mol):

CCCCCCC + hydrogen fluoride (F) → CCF + pentane (CCCCC): ΔH 42.9 kJ/mol
  broken: C-C in CCCCCCC 369.8, F-H in hydrogen fluoride (F) 570.3
  formed: C-F in CCF 473.2, C-H in pentane (CCCCC) 424.0

CCCCCCCl + bromine (BrBr) → hydrogen bromide (Br) + CCCC(Br)CCCl: ΔH -59.9 kJ/mol
  broken: H-C in CCCCCCCl 414.8, Br-Br in bromine (BrBr) 192.5
  formed: H-Br in hydrogen bromide (Br) 364.7, C-Br in CCCC(Br)CCCl 302.5

CCCCCCN + hydrogen fluoride (F) → CCCC(F)CCN + hydrogen ([H][H]): ΔH 66.5 kJ/mol
  broken: C-H in CCCCCCN 412.6, F-H in hydrogen fluoride (F) 570.3
  formed: C-F in CCCC(F)CCN 481.0, H-H in hydrogen ([H][H]) 435.4

CCCCCNC(C)=O + hydrogen bromide (Br) → CCCCBr + N-methylacetamide (CNC(C)=O): ΔH 21.7 kJ/mol
  broken: C-C in CCCCCNC(C)=O 347.3, Br-H in hydrogen bromide (Br) 364.7
  formed: C-Br in CCCCBr 298.4, C-H in N-methylacetamide (CNC(C)=O) 391.9